**Conformers, computed (gas phase, atoms numbered as in the SMILES, hydrogens last, ±0.1 kcal/mol)**

C=COC[C@H]([C@@H](CO)OC(=O)C1CCCC1)n1nnnc1CNO

| conformer | shape | ΔE (kcal/mol) |
| --- | --- | --- |
| 1 | C1-C2-O3-C4 161°; C2-O3-C4-C5 -90°; O3-C4-C5-C6 -167°; C4-C5-C6-C7 175°; C5-C6-C7-O8 -57° | 0.00 |
| 2 | C1-C2-O3-C4 -1°; C2-O3-C4-C5 -179°; O3-C4-C5-C6 -71°; C4-C5-C6-C7 -54°; C5-C6-C7-O8 69°; hydrogen bond N23-H···O11 2.02 Å | 3.36 |
| 3 | C1-C2-O3-C4 2°; C2-O3-C4-C5 177°; O3-C4-C5-C6 51°; C4-C5-C6-C7 57°; C5-C6-C7-O8 52° | 3.82 |
| 4 | C1-C2-O3-C4 167°; C2-O3-C4-C5 -176°; O3-C4-C5-C6 -171°; C4-C5-C6-C7 170°; C5-C6-C7-O8 57°; hydrogen bond O24-H···O8 1.98 Å | 5.25 |

C=COCC(F)(F)NC(=O)c1ncc(C)c(O)n1

| conformer | shape | ΔE (kcal/mol) |
| --- | --- | --- |
| 1 | C1-C2-O3-C4 -165°; C2-O3-C4-C5 95°; O3-C4-C5-F6 63°; C4-C5-N8-C9 -54°; C5-N8-C9-O10 2° | 0.00 |
| 2 | C1-C2-O3-C4 -1°; C2-O3-C4-C5 -177°; O3-C4-C5-F6 62°; C4-C5-N8-C9 -52°; C5-N8-C9-O10 13° | 0.78 |
| 3 | C1-C2-O3-C4 169°; C2-O3-C4-C5 -83°; O3-C4-C5-F6 -177°; C4-C5-N8-C9 -51°; C5-N8-C9-O10 -2° | 1.04 |
| 4 | C1-C2-O3-C4 170°; C2-O3-C4-C5 -84°; O3-C4-C5-F6 -178°; C4-C5-N8-C9 -51°; C5-N8-C9-O10 0° | 1.05 |
| 5 | C1-C2-O3-C4 -7°; C2-O3-C4-C5 90°; O3-C4-C5-F6 -86°; C4-C5-N8-C9 180°; C5-N8-C9-O10 -9° | 2.71 |

C=COC[C@H](O)[C@@H]1OSC[C@@H]1CO

| conformer | shape | ΔE (kcal/mol) |
| --- | --- | --- |
| 1 | C1-C2-O3-C4 166°; C2-O3-C4-C5 173°; O3-C4-C5-O6 -54°; C4-C5-O6-H20 47°; C4-C5-C7-O8 -42°; hydrogen bond O13-H···O6 2.01 Å | 0.00 |
| 2 | C1-C2-O3-C4 2°; C2-O3-C4-C5 177°; O3-C4-C5-O6 -58°; C4-C5-O6-H20 46°; C4-C5-C7-O8 -67° | 0.07 |
| 3 | C1-C2-O3-C4 -162°; C2-O3-C4-C5 77°; O3-C4-C5-O6 -180°; C4-C5-O6-H20 -176°; C4-C5-C7-O8 175°; hydrogen bond O13-H···O6 1.90 Å | 0.93 |
| 4 | C1-C2-O3-C4 -1°; C2-O3-C4-C5 -177°; O3-C4-C5-O6 69°; C4-C5-O6-H20 -73°; C4-C5-C7-O8 -170°; hydrogen bond O6-H···O13 1.78 Å | 1.00 |
| 5 | C1-C2-O3-C4 -173°; C2-O3-C4-C5 -175°; O3-C4-C5-O6 56°; C4-C5-O6-H20 -47°; C4-C5-C7-O8 -58°; hydrogen bond O13-H···O6 1.86 Å | 1.31 |

C=COC[C@H]1[C@H](B(O)O)SC[C@@H]1NC

| conformer | shape | ΔE (kcal/mol) |
| --- | --- | --- |
| 1 | C1-C2-O3-C4 0°; C2-O3-C4-C5 -180°; O3-C4-C5-C6 61°; C5-C6-B7-O8 56°; C6-B7-O8-H22 -2° | 0.00 |
| 2 | C1-C2-O3-C4 -2°; C2-O3-C4-C5 -177°; O3-C4-C5-C6 -51°; C5-C6-B7-O8 -92°; C6-B7-O8-H22 -6° | 2.21 |
| 3 | C1-C2-O3-C4 0°; C2-O3-C4-C5 -180°; O3-C4-C5-C6 -60°; C5-C6-B7-O8 -15°; C6-B7-O8-H22 -176° | 5.34 |
| 4 | C1-C2-O3-C4 -179°; C2-O3-C4-C5 86°; O3-C4-C5-C6 55°; C5-C6-B7-O8 -34°; C6-B7-O8-H22 178° | 6.90 |
| 5 | C1-C2-O3-C4 174°; C2-O3-C4-C5 -71°; O3-C4-C5-C6 164°; C5-C6-B7-O8 -12°; C6-B7-O8-H22 -176° | 10.37 |

C=COCC[C@H](S)N(COC)c1nnc2c[nH]cc2n1

| conformer | shape | ΔE (kcal/mol) |
| --- | --- | --- |
| 1 | C1-C2-O3-C4 -1°; C2-O3-C4-C5 -175°; O3-C4-C5-C6 67°; C4-C5-C6-S7 -174°; C5-C6-S7-H29 47° | 0.00 |
| 2 | C1-C2-O3-C4 -2°; C2-O3-C4-C5 -76°; O3-C4-C5-C6 -62°; C4-C5-C6-S7 -166°; C5-C6-S7-H29 -61° | 0.00 |
| 3 | C1-C2-O3-C4 0°; C2-O3-C4-C5 -81°; O3-C4-C5-C6 -61°; C4-C5-C6-S7 -69°; C5-C6-S7-H29 -58° | 2.04 |
| 4 | C1-C2-O3-C4 0°; C2-O3-C4-C5 -178°; O3-C4-C5-C6 91°; C4-C5-C6-S7 -56°; C5-C6-S7-H29 -28° | 2.08 |
| 5 | C1-C2-O3-C4 0°; C2-O3-C4-C5 -179°; O3-C4-C5-C6 -173°; C4-C5-C6-S7 -61°; C5-C6-S7-H29 -54° | 2.38 |

C=COCCCC(C)(C)c1nnc[nH]1

| conformer | shape | ΔE (kcal/mol) |
| --- | --- | --- |
| 1 | C1-C2-O3-C4 1°; C2-O3-C4-C5 179°; O3-C4-C5-C6 -65°; C4-C5-C6-C7 147°; C5-C6-C7-C8 178° | 0.00 |
| 2 | C1-C2-O3-C4 1°; C2-O3-C4-C5 -179°; O3-C4-C5-C6 92°; C4-C5-C6-C7 -69°; C5-C6-C7-C8 73° | 2.01 |
| 3 | C1-C2-O3-C4 -174°; C2-O3-C4-C5 84°; O3-C4-C5-C6 63°; C4-C5-C6-C7 -155°; C5-C6-C7-C8 -61° | 2.35 |
| 4 | C1-C2-O3-C4 4°; C2-O3-C4-C5 -82°; O3-C4-C5-C6 -60°; C4-C5-C6-C7 164°; C5-C6-C7-C8 62° | 2.55 |
| 5 | C1-C2-O3-C4 0°; C2-O3-C4-C5 179°; O3-C4-C5-C6 -176°; C4-C5-C6-C7 -173°; C5-C6-C7-C8 -178° | 2.73 |